**Reaction enthalpies from bond strengths, calculated (isolated molecules, 298.15 K, bond dissociation enthalpies in kcal/mol, from a machine-learned potential, ±0.6 kcal/mol)**

COC(C)(OC)c1ccc([N+](=O)[O-])cc1 + ClCl (chlorine) -> COC(C)(Cl)OC + O=[N+]([O-])c1ccc(Cl)cc1; broken C-C in COC(C)(OC)c1ccc([N+](=O)[O-])cc1 101.2, Cl-Cl in ClCl (chlorine) 57.8; formed C-Cl in COC(C)(Cl)OC 85.6, C-Cl in O=[N+]([O-])c1ccc(Cl)cc1 96.7; ΔH 159.0 - 182.3 = -23.3 kcal/mol

COC(=O)C(C)CCl + CCl (chloromethane) -> COC(=O)C(C)C + ClCCl (dichloromethane); broken C-C in COC(=O)C(C)CCl 80.8, C-Cl in CCl (chloromethane) 83.6; formed C-C in COC(=O)C(C)C 82.4, C-Cl in ClCCl (dichloromethane) 78.8; ΔH 164.4 - 161.2 = 3.2 kcal/mol

CC(C)c1nc2ccc(S)cc2[nH]1 + ClCl (chlorine) -> Cl (hydrogen chloride) + CC(C)(Cl)c1nc2ccc(S)cc2[nH]1; broken H-C in CC(C)c1nc2ccc(S)cc2[nH]1 84.7, Cl-Cl in ClCl (chlorine) 57.8; formed H-Cl in Cl (hydrogen chloride) 103.0, C-Cl in CC(C)(Cl)c1nc2ccc(S)cc2[nH]1 72.0; ΔH 142.5 - 175.0 = -32.5 kcal/mol

C#Cc1cccc(CCC(C)=O)c1 + ClCl (chlorine) -> C#Cc1cccc(CCl)c1 + CC(=O)CCl; broken C-C in C#Cc1cccc(CCC(C)=O)c1 72.8, Cl-Cl in ClCl (chlorine) 57.8; formed C-Cl in C#Cc1cccc(CCl)c1 71.5, C-Cl in CC(=O)CCl 76.2; ΔH 130.6 - 147.7 = -17.1 kcal/mol

C#CN1CCN(C=C)CC1 + C (methane) -> C=CN1CCN(C)CC1 + C#C (acetylene); broken N-C in C#CN1CCN(C=C)CC1 115.1, C-H in C (methane) 104.7; formed N-C in C=CN1CCN(C)CC1 81.2, C-H in C#C (acetylene) 133.2; ΔH 219.8 - 214.4 = 5.4 kcal/mol